Distorted molecules, calculated positions (Å) and forces (eV/Å, ±0.009). Atoms in the order of the SMILES, hydrogens last

## N#CNC(=S)NB(O)O

Energy above the relaxed shape: 0.40 eV

atom  x (Å)  y (Å)  z (Å)  Fx (eV/Å)  Fy (eV/Å)  Fz (eV/Å)
N1    3.25   0.24   -1.00  3.55       -1.36      -4.61
C2    2.57   0.46   -0.15  -3.23      1.53       4.58
N3    1.76   0.79   0.85   -2.51      -0.80      0.03
C4    0.35   0.47   0.87   1.37       -0.50      -2.56
S5    -0.54  0.94   2.14   -0.29      0.11       0.61
N6    -0.08  -0.18  -0.30  1.62       1.78       3.10
B7    -1.39  -0.58  -0.61  -1.84      -0.85      -0.52
O8    -1.51  -1.21  -1.82  0.69       0.37       0.34
O9    -2.47  -0.42  0.21   0.71       0.51       0.58
H10   2.05   1.24   1.69   0.53       0.21       0.25
H11   0.66   -0.32  -0.95  0.47       -0.30      -0.80
H12   -2.38  -1.51  -2.01  -0.69      -0.17      -0.08
H13   -2.19  0.05   1.05   -0.38      -0.54      -0.91

## O=P(O)(O)OCc1ccncc1

Energy above the relaxed shape: 0.72 eV

atom  x (Å)  y (Å)  z (Å)  Fx (eV/Å)  Fy (eV/Å)  Fz (eV/Å)
O1    -1.90  0.30   1.92   0.00       0.01       0.01
P2    -1.20  -0.96  2.07   0.03       -0.01      -0.02
O3    -0.40  -1.16  3.41   -0.01      -0.01      -0.01
O4    -2.12  -2.25  2.01   -0.01      -0.01      0.01
O5    -0.10  -1.29  0.99   -0.01      0.02       0.02
C6    -0.42  -1.09  -0.40  0.03       -0.07      -0.05
C7    0.35   0.07   -0.95  0.25       0.34       -0.17
C8    0.07   1.37   -0.54  -0.01      -0.03      0.00
C9    0.82   2.41   -1.08  0.30       -0.59      -0.33
N10   1.80   2.25   -1.97  1.40       -1.12      -1.38
C11   2.16   0.98   -2.44  -8.64      1.30       7.83
C12   1.37   -0.12  -1.87  1.92       0.89       -1.62
H13   -0.08  -0.32  3.75   0.01       0.01       0.01
H14   -3.00  -2.06  2.35   0.00       0.00       0.00
H15   -1.49  -0.92  -0.52  0.02       0.01       0.00
H16   -0.15  -2.01  -0.91  0.00       0.03       0.01
H17   -0.71  1.57   0.18   -0.01      0.00       0.01
H18   0.62   3.43   -0.78  0.05       0.01       -0.05
H19   2.86   0.87   -3.07  4.86       -0.57      -4.38
H20   1.63   -1.11  -2.22  -0.16      -0.21      0.12

## C=CC(=C)CO/C=C/c1ccc(Cl)cc1

Energy above the relaxed shape: 0.36 eV

atom  x (Å)  y (Å)  z (Å)  Fx (eV/Å)  Fy (eV/Å)  Fz (eV/Å)
C1    -0.15  -4.52  0.10   2.60       0.25       -1.80
C2    -1.16  -4.15  0.80   -4.32      -3.80      2.94
C3    -1.68  -2.88  1.17   0.28       1.65       -0.17
C4    -2.77  -2.70  1.93   0.05       -0.27      -0.03
C5    -0.87  -1.74  0.63   -0.13      0.35       0.10
O6    -1.44  -0.51  1.04   0.06       0.08       -0.05
C7    -0.82  0.60   0.59   -0.03      0.00       0.00
C8    0.28   0.68   -0.17  -0.01      0.00       0.02
C9    0.87   1.94   -0.61  0.00       -0.02      0.01
C10   2.22   1.98   -0.96  0.03       0.03       -0.01
C11   2.83   3.16   -1.37  -0.03      -0.01      0.00
C12   2.08   4.32   -1.45  0.01       0.00       -0.01
Cl13  2.83   5.79   -1.97  -0.01      -0.01      0.01
C14   0.73   4.31   -1.13  0.01       0.02       0.01
C15   0.13   3.13   -0.72  -0.01      0.00       -0.01
H16   0.48   -3.76  -0.34  0.28       -0.13      -0.20
H17   0.12   -5.55  -0.10  -0.17      0.02       0.12
H18   -1.82  -5.04  1.25   1.33       1.84       -0.89
H19   -3.33  -3.55  2.30   0.01       -0.01      -0.01
H20   -3.12  -1.71  2.18   0.04       0.01       -0.03
H21   0.16   -1.81  0.99   0.00       0.00       0.01
H22   -0.85  -1.78  -0.46  0.00       0.00       0.00
H23   -1.34  1.48   0.95   0.00       0.01       0.00
H24   0.80   -0.22  -0.46  0.01       -0.01      -0.01
H25   2.81   1.08   -0.89  0.00       0.00       0.00
H26   3.88   3.18   -1.63  0.02       0.00       0.00
H27   0.15   5.22   -1.21  0.00       0.00       0.00
H28   -0.93  3.13   -0.51  0.00       0.00       0.00

## CO/C=C\N(C)CC(C)=O

Energy above the relaxed shape: 7.58 eV

atom  x (Å)  y (Å)  z (Å)  Fx (eV/Å)  Fy (eV/Å)  Fz (eV/Å)
C1    -1.12  -1.10  2.28   -4.03      -4.43      -9.67
O2    -0.10  -0.43  1.84   5.87       -0.33      -4.52
C3    -0.05  0.90   1.66   -4.54      -5.45      10.20
C4    0.48   1.62   0.85   4.51       4.33       -10.28
N5    1.02   1.24   -0.47  -1.54      13.53      4.17
C6    0.63   2.26   -1.52  -2.98      1.06       -0.80
C7    0.94   0.07   -0.77  5.08       -14.69     -3.55
C8    -0.14  -0.77  -1.13  -11.43     3.44       0.93
C9    -0.15  -2.24  -1.08  -0.81      0.46       -6.41
O10   -1.42  -0.11  -1.19  6.55       -3.46      -0.06
H11   -0.94  -2.22  2.12   -0.36      1.72       0.85
H12   -2.11  -0.80  1.59   2.06       -1.07      1.55
H13   -1.29  -0.74  3.10   -2.67      2.42       9.86
H14   -0.22  1.26   2.66   -0.70      1.47       0.09
H15   0.46   2.65   0.86   0.03       1.75       1.02
H16   -0.57  2.24   -1.90  3.04       -0.57      1.32
H17   1.18   2.20   -2.49  0.10       -0.33      1.13
H18   0.68   3.32   -1.12  0.52       -1.41      -0.23
H19   1.60   -0.81  -0.15  -1.16      2.47       -0.28
H20   1.66   -0.09  -1.59  0.18       -0.30      -1.01
H21   0.11   -2.58  -0.21  1.79       -1.63      4.94
H22   -1.09  -2.81  -1.36  1.07       1.54       0.03
H23   0.66   -2.49  -1.83  -0.60      -0.51      0.71